Calculated electron affinities of radicals (gas phase, 298.15 K, ±0.5 kcal/mol)

radical	anion	electron affinity (kcal/mol)
[NH]Cc1ccc(S)nc1	[NH-]Cc1ccc(S)nc1	31.1
COCCCC[CH]C(N)=O	COCCCC[CH-]C(N)=O	37.3
CS(=O)(=O)c1ccc(C[NH])nn1	CS(=O)(=O)c1ccc(C[NH-])nn1	40.0
CC(C)N1C[C](C(N)=O)CC1=O	CC(C)N1C[C-](C(N)=O)CC1=O	40.4
CC(C)N1CC(C(N)=O)[CH]C1=O	CC(C)N1CC(C(N)=O)[CH-]C1=O	46.0
C=CC[CH]C(=O)C=CC(C)(C)C	C=CC[CH-]C(=O)C=CC(C)(C)C	46.3
CCC(N)C[S]	CCC(N)C[S-]	51.0
[CH2]C(=O)OC1CCN(C#N)CC1	[CH2-]C(=O)OC1CCN(C#N)CC1	51.0
[CH2]S(=O)(=O)c1ccc(CN)nn1	[CH2-]S(=O)(=O)c1ccc(CN)nn1	59.7
CCC[N]C(=O)OCCC	CCC[N-]C(=O)OCCC	60.3
NCc1ccc([S])nc1	NCc1ccc([S-])nc1	60.6
COCCCCCC([NH])=O	COCCCCCC([NH-])=O	65.1
[CH2]C(=O)Oc1nc([N+](=O)[O-])c[nH]1	[CH2-]C(=O)Oc1nc([N+](=O)[O-])c[nH]1	71.4
CC(C)N1CC(C([NH])=O)CC1=O	CC(C)N1CC(C([NH-])=O)CC1=O	76.0
NC(=O)c1cccc2c1[N]C(C(=O)O)=C2	NC(=O)c1cccc2cc(C(=O)O)[n-]c12	78.5
[NH]C(=O)c1cccc2cc(C(=O)O)[nH]c12	[NH-]C(=O)c1cccc2cc(C(=O)O)[nH]c12	80.8
CC(=O)OC1=NC([N+](=O)[O-])=C[N]1	CC(=O)Oc1nc([N+](=O)[O-])c[n-]1	91.6
NC(=O)c1cccc2cc(C([O])=O)[nH]c12	NC(=O)c1cccc2cc(C(=O)[O-])[nH]c12	91.9